Calculated positions (Å), a relaxed molecule. Atoms in the order of the SMILES, hydrogens last

# OCCCO/C=C\C1CC1

24
OCCCO/C=C\C1CC1
O -1.021 -2.483 -0.766
C -2.278 -2.325 -0.137
C -2.837 -0.916 -0.270
C -2.140 0.081 0.627
O -0.752 0.106 0.294
C 0.007 0.888 1.119
C 1.253 1.240 0.803
C 1.939 0.881 -0.448
C 2.992 1.815 -0.991
C 3.400 0.503 -0.394
H -0.473 -1.751 -0.469
H -2.217 -2.594 0.926
H -2.947 -3.038 -0.617
H -2.759 -0.599 -1.311
H -3.896 -0.920 0.000
H -2.558 1.084 0.507
H -2.247 -0.215 1.677
H -0.460 1.174 2.054
H 1.798 1.827 1.531
H 1.336 0.360 -1.177
H 3.192 2.710 -0.421
H 3.055 1.931 -2.061
H 3.873 0.518 0.577
H 3.740 -0.277 -1.056

Bonds of each atom but hydrogen, with their lengths:
O1: C2 1.414, H11 0.961
C2: O1 1.414, C3 1.522, H12 1.098, H13 1.089
C3: C2 1.522, C4 1.511, H14 1.091, H15 1.093
C4: C3 1.511, O5 1.428, H16 1.093, H17 1.096
O5: C4 1.428, C6 1.367
C6: O5 1.367, C7 1.333, H18 1.084
C7: C6 1.333, C8 1.471, H19 1.082
C8: C7 1.471, C9 1.509, C10 1.510, H20 1.080
C9: C8 1.509, C10 1.498, H21 1.080, H22 1.078
C10: C8 1.510, C9 1.498, H23 1.080, H24 1.078

Angles: O1–C2–C3 113°, C2–C3–C4 113°, C3–C4–O5 109°, C4–O5–C6 114°, O5–C6–C7 122°, C6–C7–C8 125°, C7–C8–C9 119°, C7–C8–C10 119°, C9–C8–C10 60°, C8–C9–C10 60°, C8–C10–C9 60°